Vibrations, calculated (isolated molecules, harmonic)

**CO/C(CN)=N\CC1CCC1, C8H16N2O**

Harmonic vibrations (cm^-1): 20, 42, 78, 82, 98, 151, 178, 204, 213, 254, 266, 310, 343, 510, 555, 581, 587, 649, 770, 778, 834, 886, 912, 919, 936, 953, 970, 977, 1031, 1094, 1113, 1133, 1154, 1162, 1177, 1189, 1191, 1200, 1250, 1254, 1259, 1263, 1269, 1274, 1319, 1383, 1389, 1407, 1408, 1471, 1479, 1480, 1487, 1490, 1514, 1516, 1518, 1682, 1744, 3001, 3039, 3041, 3048, 3049, 3059, 3061, 3066, 3082, 3110, 3119, 3120, 3131, 3158, 3503, 3572
Zero-point energy: 6.541 eV
Entropy at 298.15 K (vibrations below 60 cm^-1 counted as 60): 468.6 J/(mol K)
Rotational constants (GHz): 1.942, 0.561, 0.472

**Clc1ccc(-c2cc[nH]n2)cc1, C9H7ClN2**

Harmonic vibrations (cm^-1): 12, 67, 129, 194, 283, 292, 354, 411, 454, 512, 521, 522, 640, 659, 704, 730, 749, 768, 837, 854, 867, 942, 954, 964, 990, 1034, 1060, 1091, 1118, 1122, 1143, 1197, 1214, 1302, 1321, 1328, 1384, 1441, 1480, 1496, 1543, 1573, 1622, 1653, 3192, 3204, 3214, 3217, 3265, 3283, 3688
Zero-point energy: 3.880 eV
Entropy at 298.15 K (vibrations below 60 cm^-1 counted as 60): 407.5 J/(mol K)
Rotational constants (GHz): 3.580, 0.357, 0.324